# Geometry (computed, isolated molecules, Å, at the energy minimum)

## CCCO/C=C/CCl, C6H11ClO

19
CCCO/C=C/CCl C6H11ClO
H -2.5222 -0.2036 -3.2596
Cl -1.6884 -2.3848 -3.2802
O 0.6143 0.5864 -0.2104
C 0.0801 0.2432 -1.3974
C 1.8673 -0.0368 2.3564
C 0.5902 0.7659 2.1580
H -0.8197 -0.2468 -3.7494
H 0.7669 0.4599 -2.2054
C -1.1232 -0.2910 -1.6338
C -0.1886 0.3338 0.9380
H 1.6430 -1.0984 2.4633
H -0.0647 0.6519 3.0238
C -1.5415 -0.6031 -3.0207
H 2.3953 0.2864 3.2516
H 2.5342 0.0815 1.5053
H -0.4231 -0.7343 0.9819
H 0.8186 1.8287 2.0686
H -1.8131 -0.5290 -0.8379
H -1.1255 0.8899 0.8481

Rotational constants (GHz): 4.711, 0.529, 0.511

## CCCO/C=C\CCl, C6H11ClO

19
CCCO/C=C\CCl C6H11ClO
C 0.0706 1.7501 -0.0542
Cl -0.0279 -3.3241 0.6774
H -2.9514 0.1821 -0.7314
H -1.5647 2.1703 -1.3376
H -0.7208 0.6860 -1.7323
H -2.5094 1.0693 0.7268
H -1.6623 -0.4193 0.3064
C -1.0981 1.2848 -0.9004
H 0.7283 -1.4282 1.8494
H -0.2703 2.3788 0.7661
H 0.7873 2.3191 -0.6537
H 2.3493 -1.9301 -0.7372
C -2.1150 0.4822 -0.1029
O 0.7456 0.6598 0.5729
C 1.4647 -0.1083 -0.2808
C 1.7362 -1.3902 -0.0312
H 1.8360 0.3937 -1.1687
H 1.9865 -2.6702 1.6730
C 1.2155 -2.1059 1.1583

Rotational constants (GHz): 2.507, 0.911, 0.730

## NS(=O)(=O)c1n[nH]c(C(=O)[C@@H]2C[C@@H]3CCS[C@@H]3S2)n1, C9H12N4O3S3

31
NS(=O)(=O)c1n[nH]c(C(=O)[C@@H]2C[C@@H]3CCS[C@@H]3S2)n1 C9H12N4O3S3
C 0.1909 0.8432 -2.3993
S 1.9390 1.6506 -0.4939
C -0.1549 2.4578 1.0293
N -0.4809 1.1945 3.1335
H 1.2599 -2.4228 1.0057
H -1.5264 -0.2749 -3.1262
H -0.9188 -1.3759 -0.9950
H 1.7142 -2.7294 2.6120
H -1.1000 0.7237 -0.6880
C 1.5520 0.4488 -1.7982
H -0.3929 -2.5103 -2.2457
S -0.4836 -2.5302 2.3880
H 0.0159 -0.7454 -3.8474
S 1.4648 -1.3192 -1.3343
C -0.6436 1.4995 -1.2968
C 0.2589 2.3731 -0.4198
O -1.3593 -2.8662 1.3197
C -0.4664 -0.4324 -2.9212
H -1.4390 2.1067 -1.7283
C -0.3365 1.1967 1.7949
C -0.5066 -0.7644 2.4799
O -0.6310 -3.0421 3.7022
O -0.2931 3.5119 1.6137
N -0.3541 -0.0435 1.3464
H 2.3520 0.5377 -2.5285
H 0.3105 3.3974 -0.7830
N -0.5816 -0.0603 3.5991
C -0.2640 -1.5042 -1.8548
H -0.5140 1.9887 3.7512
H 0.3659 1.5589 -3.2040
N 1.0229 -2.8682 1.8887

Rotational constants (GHz): 0.419, 0.272, 0.195

## NS(=O)(=O)c1n[nH]c(C(=O)[C@@H]2C[C@@H]3CCS[C@H]3S2)n1, C9H12N4O3S3

31
NS(=O)(=O)c1n[nH]c(C(=O)[C@@H]2C[C@@H]3CCS[C@H]3S2)n1 C9H12N4O3S3
C -2.5679 2.2349 -1.8318
H -4.9870 0.5330 -1.6537
C 0.5895 1.0234 -0.7703
C 0.4347 0.3851 0.5855
H 2.5870 0.4372 0.6297
H 1.8870 -1.7693 -0.4899
N -1.9017 2.4858 -2.9479
S -4.2765 2.6456 -1.6193
H 1.1796 -1.5611 2.4465
C -0.6482 1.5645 -1.3808
N -1.8467 1.6661 -0.8341
C 1.7801 0.1514 1.3052
C 1.8612 -1.3335 1.6214
S 1.4082 -3.7850 0.7299
N -0.6727 2.0535 -2.6315
N -4.9419 1.3008 -1.0003
H -0.2943 0.9399 1.1708
H 2.4740 -3.8336 2.8956
C 3.1765 -2.0434 1.8760
H -4.5754 1.0516 -0.0930
H 0.0893 2.1054 -3.2869
C 1.2939 -2.0184 0.3923
H 3.8742 -1.8380 1.0621
O 1.6274 1.0788 -1.3969
H 3.6361 -4.1729 1.6057
C 2.8103 -3.5337 1.9056
H 1.8406 0.7696 2.1985
O -4.3212 3.6324 -0.5994
S -0.3360 -1.2631 0.2090
O -4.8272 2.8398 -2.9111
H 3.6472 -1.7468 2.8129

Rotational constants (GHz): 0.772, 0.123, 0.116